## Bonds broken and formed, computed (gas phase, 298.15 K, bond dissociation enthalpies in kcal/mol, ±0.5 kcal/mol)

N#CCC(O)C(O)c1ccc(F)cc1 + ammonia (N) → N#CCC(O)C(N)O + fluorobenzene (Fc1ccccc1)
Broken: C-C in N#CCC(O)C(O)c1ccc(F)cc1 102.0, N-H in ammonia (N) 107.2
Formed: C-N in N#CCC(O)C(N)O 90.6, C-H in fluorobenzene (Fc1ccccc1) 113.7
ΔH = 209.2 - 204.3 = 4.9 kcal/mol

N#Cc1ccnc(Cl)c1 + hydrogen peroxide (OO) → N#Cc1ccnc(Cl)c1O + water (O)
Broken: C-H in N#Cc1ccnc(Cl)c1 116.3, O-O in hydrogen peroxide (OO) 50.1
Formed: C-O in N#Cc1ccnc(Cl)c1O 116.1, H-O in water (O) 118.6
ΔH = 166.4 - 234.7 = -68.3 kcal/mol

COCC=CCc1ccc(Cl)cc1 + hydrogen bromide (Br) → COCBr + C=CCc1ccc(Cl)cc1
Broken: C-C in COCC=CCc1ccc(Cl)cc1 97.7, Br-H in hydrogen bromide (Br) 87.2
Formed: C-Br in COCBr 69.3, C-H in C=CCc1ccc(Cl)cc1 111.4
ΔH = 184.9 - 180.7 = 4.2 kcal/mol

C#CCC(=O)c1cccc(C#N)c1 + hydrogen peroxide (OO) → N#Cc1cccc(C(=O)CO)c1 + hydroxyacetylene (C#CO)
Broken: C-C in C#CCC(=O)c1cccc(C#N)c1 117.7, O-O in hydrogen peroxide (OO) 50.1
Formed: C-O in N#Cc1cccc(C(=O)CO)c1 89.7, C-O in hydroxyacetylene (C#CO) 122.4
ΔH = 167.8 - 212.1 = -44.3 kcal/mol

Clc1cnoc1 + methane (C) → Cc1cnoc1 + hydrogen chloride (Cl)
Broken: C-Cl in Clc1cnoc1 100.3, C-H in methane (C) 104.7
Formed: C-C in Cc1cnoc1 111.8, Cl-H in hydrogen chloride (Cl) 103.0
ΔH = 205.0 - 214.8 = -9.8 kcal/mol

OCC(Br)c1ccccc1 + methane (C) → ethanol (CCO) + BrCc1ccccc1
Broken: C-C in OCC(Br)c1ccccc1 76.6, C-H in methane (C) 104.7
Formed: C-C in ethanol (CCO) 87.0, C-H in BrCc1ccccc1 88.2
ΔH = 181.3 - 175.2 = 6.1 kcal/mol

CCc1nc(Cl)c[nH]1 + bromine (BrBr) → hydrogen bromide (Br) + CC(Br)c1nc(Cl)c[nH]1
Broken: H-C in CCc1nc(Cl)c[nH]1 86.3, Br-Br in bromine (BrBr) 46.0
Formed: H-Br in hydrogen bromide (Br) 87.2, C-Br in CC(Br)c1nc(Cl)c[nH]1 57.6
ΔH = 132.3 - 144.8 = -12.5 kcal/mol